**Computed conformers (isolated molecules, atoms numbered as in the SMILES, hydrogens last, ±0.1 kcal/mol)**

CS(=O)(=O)[C@@H](OC(F)(F)F)c1ccccc1:

conformer  shape                                                                      ΔE (kcal/mol)
1          C1-S2-C5-O6 -64°; S2-C5-O6-C7 -124°; C5-O6-C7-F8 60°; S2-C5-C11-C12 -106°  0.00
2          C1-S2-C5-O6 57°; S2-C5-O6-C7 -137°; C5-O6-C7-F8 -56°; S2-C5-C11-C12 -81°   0.11
3          C1-S2-C5-O6 -61°; S2-C5-O6-C7 -95°; C5-O6-C7-F8 -23°; S2-C5-C11-C12 -104°  1.96
4          C1-S2-C5-O6 -175°; S2-C5-O6-C7 -134°; C5-O6-C7-F8 63°; S2-C5-C11-C12 -69°  2.24

C=C[C@@H](O/C=C/C(=O)O)[S@@](C)=O:

conformer  shape                                                                                      ΔE (kcal/mol)
1          C1-C2-C3-O4 160°; C2-C3-O4-C5 -158°; C3-O4-C5-C6 -4°; C5-C6-C7-O8 -1°; C6-C7-O9-H19 -180°  0.00
2          C1-C2-C3-O4 1°; C2-C3-O4-C5 -85°; C3-O4-C5-C6 178°; C5-C6-C7-O8 0°; C6-C7-O9-H19 -180°     0.26
3          C1-C2-C3-O4 134°; C2-C3-O4-C5 -157°; C3-O4-C5-C6 -175°; C5-C6-C7-O8 3°; C6-C7-O9-H19 180°  0.90
4          C1-C2-C3-O4 134°; C2-C3-O4-C5 -80°; C3-O4-C5-C6 1°; C5-C6-C7-O8 1°; C6-C7-O9-H19 -180°     1.42
5          C1-C2-C3-O4 133°; C2-C3-O4-C5 -80°; C3-O4-C5-C6 1°; C5-C6-C7-O8 179°; C6-C7-O9-H19 -180°   1.71

C=C[C@@H](O/C=C/C(=O)O)[S@](C)=O:

conformer  shape                                                                                      ΔE (kcal/mol)
1          C1-C2-C3-O4 -1°; C2-C3-O4-C5 -86°; C3-O4-C5-C6 7°; C5-C6-C7-O8 -179°; C6-C7-O9-H19 -180°   0.00
2          C1-C2-C3-O4 129°; C2-C3-O4-C5 -162°; C3-O4-C5-C6 -2°; C5-C6-C7-O8 -1°; C6-C7-O9-H19 -180°  0.33
3          C1-C2-C3-O4 133°; C2-C3-O4-C5 -79°; C3-O4-C5-C6 1°; C5-C6-C7-O8 0°; C6-C7-O9-H19 180°      0.43
4          C1-C2-C3-O4 9°; C2-C3-O4-C5 63°; C3-O4-C5-C6 177°; C5-C6-C7-O8 0°; C6-C7-O9-H19 180°       0.79
5          C1-C2-C3-O4 130°; C2-C3-O4-C5 -165°; C3-O4-C5-C6 -172°; C5-C6-C7-O8 1°; C6-C7-O9-H19 180°  0.96

C=C[C@@H](O/C=C\C(=O)O)[S@@](C)=O:

conformer  shape                                                                                        ΔE (kcal/mol)
1          C1-C2-C3-O4 0°; C2-C3-O4-C5 -159°; C3-O4-C5-C6 -157°; C5-C6-C7-O8 9°; C6-C7-O9-H19 -179°     0.00
2          C1-C2-C3-O4 0°; C2-C3-O4-C5 -160°; C3-O4-C5-C6 -160°; C5-C6-C7-O8 9°; C6-C7-O9-H19 -179°     0.00
3          C1-C2-C3-O4 164°; C2-C3-O4-C5 -162°; C3-O4-C5-C6 -157°; C5-C6-C7-O8 10°; C6-C7-O9-H19 -179°  0.77
4          C1-C2-C3-O4 109°; C2-C3-O4-C5 49°; C3-O4-C5-C6 161°; C5-C6-C7-O8 -10°; C6-C7-O9-H19 179°     1.97

OCc1ccnc(F)n1:

conformer  shape                                                              ΔE (kcal/mol)
1          H10-O1-C2-C3 0°; O1-C2-C3-C4 180°; hydrogen bond O1-H···N9 2.02 Å  0.00
2          H10-O1-C2-C3 179°; O1-C2-C3-C4 1°                                  0.80